# Calculated bond dissociation enthalpies (gas phase, 298.15 K, some bonds left out, ±2 kJ/mol)

## CS(=O)(=O)C(N)C(=O)OCC(N)=O

| bond | radicals formed | bond dissociation enthalpy (kJ/mol) |
| --- | --- | --- |
| C-S | C[S](=O)=O + N[CH]C(=O)OCC(N)=O | 224.3 |
| C-C | CS(=O)(=O)[CH]N + NC(=O)CO[C]=O | 354.3 |
| C-H | CS(=O)(=O)[C](N)C(=O)OCC(N)=O + [H] (hydrogen atom) | 357.5 |
| C-N | CS(=O)(=O)[CH]C(=O)OCC(N)=O + [NH2] (amino radical) | 372.0 |
| C-C | [CH2]OC(=O)C(N)S(C)(=O)=O + N[C]=O | 375.5 |
| C-O | CS(=O)(=O)C(N)C([O])=O + [CH2]C(N)=O | 380.8 |
| C-H | CS(=O)(=O)C(N)C(=O)O[CH]C(N)=O + [H] (hydrogen atom) | 406.3 |
| C-O | CS(=O)(=O)C(N)[C]=O + NC(=O)C[O] | 430.6 |
| C-N | CS(=O)(=O)C(N)C(=O)OC[C]=O + [NH2] (amino radical) | 435.1 |
| C-H | [CH2]S(=O)(=O)C(N)C(=O)OCC(N)=O + [H] (hydrogen atom) | 438.6 |
| N-H | CS(=O)(=O)C([NH])C(=O)OCC(N)=O + [H] (hydrogen atom) | 442.9 |
| N-H | CS(=O)(=O)C(N)C(=O)OCC([NH])=O + [H] (hydrogen atom) | 487.4 |

## C=C(C)C(N)(C#N)CC

| bond | radicals formed | bond dissociation enthalpy (kJ/mol) |
| --- | --- | --- |
| C-C | C=C(C)[C](N)C#N + [CH2]C (ethyl radical) | 271.7 |
| C-N | C=C(C)[C](C#N)CC + [NH2] (amino radical) | 283.3 |
| C-C | C=[C]C + CC[C](N)C#N | 344.1 |
| C-H | [CH2]C(=C)C(N)(C#N)CC + [H] (hydrogen atom) | 372.2 |
| C-C | [CH2]C(N)(C#N)C(=C)C + [CH3] (methyl radical) | 386.0 |
| C-H | C=C(C)C(N)(C#N)[CH]C + [H] (hydrogen atom) | 418.4 |
| C-C | C=C(C)[C](N)CC + [C]#N | 419.4 |
| C-C | C=[C]C(N)(C#N)CC + [CH3] (methyl radical) | 425.5 |
| C-H | [CH2]CC(N)(C#N)C(=C)C + [H] (hydrogen atom) | 426.7 |
| N-H | C=C(C)C([NH])(C#N)CC + [H] (hydrogen atom) | 431.7 |
| C-H | [CH]=C(C)C(N)(C#N)CC + [H] (hydrogen atom) | 469.4 |

## COC(=O)C(C)(C)CF

| bond | radicals formed | bond dissociation enthalpy (kJ/mol) |
| --- | --- | --- |
| C-C | COC(=O)[C](C)C + [CH2]F | 342.2 |
| C-C | COC(=O)[C](C)CF + [CH3] (methyl radical) | 344.4 |
| C-O | [CH3] (methyl radical) + CC(C)(CF)C([O])=O | 366.9 |
| C-C | CO[C]=O + C[C](C)CF | 376.7 |
| C-H | [CH2]OC(=O)C(C)(C)CF + [H] (hydrogen atom) | 416.6 |
| C-O | C[O] (methoxy radical) + CC(C)([C]=O)CF | 418.5 |
| C-H | COC(=O)C(C)(C)[CH]F + [H] (hydrogen atom) | 420.1 |
| C-H | [CH2]C(C)(CF)C(=O)OC + [H] (hydrogen atom) | 429.7 |
| C-F | [CH2]C(C)(C)C(=O)OC + [F] (fluorine atom) | 474.0 |